**Bond strengths, computed (isolated molecules, 298.15 K, from a machine-learned potential, ±0.02 eV)**

CC(=O)c1cc2cccc(F)c2[nH]1

bond	radicals formed	bond dissociation enthalpy (eV)
C-F	CC(=O)c1cc2ccc[c]c2[nH]1 + fluorine atom, [F]	5.457
C-H	CC(=O)c1[c]c2cccc(F)c2[nH]1 + hydrogen atom, [H]	5.201
C-H	CC(=O)c1cc2cc[c]c(F)c2[nH]1 + hydrogen atom, [H]	5.006
C-H	CC(=O)c1cc2[c]ccc(F)c2[nH]1 + hydrogen atom, [H]	4.952
C-H	CC(=O)c1cc2c[c]cc(F)c2[nH]1 + hydrogen atom, [H]	4.920
C-C	acetyl radical, C[C]=O + Fc1cccc2c[c][nH]c12	4.709
C-H	[CH2]C(=O)c1cc2cccc(F)c2[nH]1 + hydrogen atom, [H]	4.170
N-H	CC(=O)C1=Cc2cccc(F)c2[N]1 + hydrogen atom, [H]	4.143
C-C	methyl radical, [CH3] + O=[C]c1cc2cccc(F)c2[nH]1	3.814

CC(C)(F)CCc1ccccc1

bond	radicals formed	bond dissociation enthalpy (eV)
C-F	C[C](C)CCc1ccccc1 + fluorine atom, [F]	5.022
C-H	CC(C)(F)CCc1cc[c]cc1 + hydrogen atom, [H]	4.895
C-H	CC(C)(F)CCc1c[c]ccc1 + hydrogen atom, [H]	4.876
C-H	CC(C)(F)CCc1[c]cccc1 + hydrogen atom, [H]	4.874
C-H	[CH2]C(C)(F)CCc1ccccc1 + hydrogen atom, [H]	4.468
C-C	[CH2]CC(C)(C)F + phenyl radical, [c]1ccccc1	4.446
C-H	CC(C)(F)[CH]Cc1ccccc1 + hydrogen atom, [H]	4.354
C-C	methyl radical, [CH3] + C[C](F)CCc1ccccc1	3.935
C-C	C[C](C)F + [CH2]Cc1ccccc1	3.912
C-H	CC(C)(F)C[CH]c1ccccc1 + hydrogen atom, [H]	3.799
C-C	[CH2]C(C)(C)F + benzyl radical, [CH2]c1ccccc1	3.405

N#CC1CCCC(C(=O)O)C1

bond	radicals formed	bond dissociation enthalpy (eV)
C-C	[C]#N + O=C(O)C1C[CH]CCC1	5.214
O-H	N#CC1CCCC(C([O])=O)C1 + hydrogen atom, [H]	4.775
C-O	N#CC1CCCC([C]=O)C1 + hydroxyl radical, [OH]	4.749
C-H	N#CC1[CH]C(C(=O)O)CCC1 + hydrogen atom, [H]	4.387
C-H	N#CC1[CH]CCC(C(=O)O)C1 + hydrogen atom, [H]	4.368
C-H	N#CC1CC[CH]C(C(=O)O)C1 + hydrogen atom, [H]	4.338
C-H	N#CC1C[CH]CC(C(=O)O)C1 + hydrogen atom, [H]	4.327
C-H	N#CC1CCC[C](C(=O)O)C1 + hydrogen atom, [H]	3.981
C-C	N#CC1C[CH]CCC1 + O=[C]O	3.976
C-H	N#C[C]1CCCC(C(=O)O)C1 + hydrogen atom, [H]	3.956

C=CC1CCN(C(=O)OC)CC1

bond	radicals formed	bond dissociation enthalpy (eV)
C-H	[CH]=CC1CCN(C(=O)OC)CC1 + hydrogen atom, [H]	4.817
C-H	C=[C]C1CCN(C(=O)OC)CC1 + hydrogen atom, [H]	4.685
C-H	C=CC1[CH]CN(C(=O)OC)CC1 + hydrogen atom, [H]	4.370
C-C	vinyl radical, [CH]=C + COC(=O)N1CC[CH]CC1	4.327
C-H	[CH2]OC(=O)N1CCC(C=C)CC1 + hydrogen atom, [H]	4.294
C-O	C=CC1CCN([C]=O)CC1 + methoxy radical, C[O]	4.230
C-N	C=CC1CC[N]CC1 + CO[C]=O	4.226
C-H	C=CC1C[CH]N(C(=O)OC)CC1 + hydrogen atom, [H]	4.045
C-O	C=CC1CCN(C([O])=O)CC1 + methyl radical, [CH3]	3.675
C-H	C=C[C]1CCN(C(=O)OC)CC1 + hydrogen atom, [H]	3.632

CC(=O)C1CC(F)C(=O)O1

bond	radicals formed	bond dissociation enthalpy (eV)
C-F	CC(=O)C1C[CH]C(=O)O1 + fluorine atom, [F]	4.475
C-H	CC(=O)C1[CH]C(F)C(=O)O1 + hydrogen atom, [H]	4.317
C-H	[CH2]C(=O)C1CC(F)C(=O)O1 + hydrogen atom, [H]	4.164
C-H	CC(=O)C1C[C](F)C(=O)O1 + hydrogen atom, [H]	4.051
C-C	methyl radical, [CH3] + O=[C]C1CC(F)C(=O)O1	3.812
C-H	CC(=O)[C]1CC(F)C(=O)O1 + hydrogen atom, [H]	3.754
C-C	acetyl radical, C[C]=O + O=C1O[CH]CC1F	3.512

COC(O)(Cc1ccc(C)cc1)C(C)C

bond	radicals formed	bond dissociation enthalpy (eV)
C-H	COC(O)(Cc1[c]cc(C)cc1)C(C)C + hydrogen atom, [H]	4.906
C-H	COC(O)(Cc1c[c]c(C)cc1)C(C)C + hydrogen atom, [H]	4.867
O-H	COC([O])(Cc1ccc(C)cc1)C(C)C + hydrogen atom, [H]	4.584
C-C	[CH2]C(O)(OC)C(C)C + Cc1cc[c]cc1	4.564
C-C	COC(O)(Cc1cc[c]cc1)C(C)C + methyl radical, [CH3]	4.479
C-O	CO[C](Cc1ccc(C)cc1)C(C)C + hydroxyl radical, [OH]	4.384
C-H	[CH2]C(C)C(O)(Cc1ccc(C)cc1)OC + hydrogen atom, [H]	4.377
C-H	COC(O)(Cc1ccc(C)cc1)[C](C)C + hydrogen atom, [H]	4.162
C-H	[CH2]OC(O)(Cc1ccc(C)cc1)C(C)C + hydrogen atom, [H]	4.156
C-H	COC(O)([CH]c1ccc(C)cc1)C(C)C + hydrogen atom, [H]	3.951
C-O	methoxy radical, C[O] + Cc1ccc(C[C](O)C(C)C)cc1	3.883
C-H	[CH2]c1ccc(CC(O)(OC)C(C)C)cc1 + hydrogen atom, [H]	3.876
C-C	C[CH]C(O)(Cc1ccc(C)cc1)OC + methyl radical, [CH3]	3.802
C-C	CO[C](O)Cc1ccc(C)cc1 + isopropyl radical, C[CH]C	3.763
C-O	methyl radical, [CH3] + Cc1ccc(CC([O])(O)C(C)C)cc1	3.602
C-C	CO[C](O)C(C)C + [CH2]c1ccc(C)cc1	3.305

NCC1CCC(Cl)C1

bond	radicals formed	bond dissociation enthalpy (eV)
N-H	[NH]CC1CCC(Cl)C1 + hydrogen atom, [H]	4.291
C-H	NCC1[CH]CC(Cl)C1 + hydrogen atom, [H]	4.196
C-H	NCC1C[CH]C(Cl)C1 + hydrogen atom, [H]	4.155
C-H	NCC1[CH]C(Cl)CC1 + hydrogen atom, [H]	4.148
C-H	NC[C]1CCC(Cl)C1 + hydrogen atom, [H]	4.141
C-H	NCC1CC[C](Cl)C1 + hydrogen atom, [H]	4.130
C-H	N[CH]C1CCC(Cl)C1 + hydrogen atom, [H]	3.999
C-N	amino radical, [NH2] + [CH2]C1CCC(Cl)C1	3.736
C-Cl	NCC1C[CH]CC1 + chlorine atom, [Cl]	3.619
C-C	[CH2]N + ClC1C[CH]CC1	3.442

O=[N+]([O-])N1CCN(C2CC2)CC1

bond	radicals formed	bond dissociation enthalpy (eV)
C-H	O=[N+]([O-])N1CCN(C2[CH]C2)CC1 + hydrogen atom, [H]	4.756
C-H	O=[N+]([O-])N1CCN([C]2CC2)CC1 + hydrogen atom, [H]	4.356
C-H	O=[N+]([O-])N1[CH]CN(C2CC2)CC1 + hydrogen atom, [H]	4.083
C-H	O=[N+]([O-])N1C[CH]N(C2CC2)CC1 + hydrogen atom, [H]	4.063
C-N	O=[N+]([O-])N1CC[N]CC1 + [CH]1CC1	4.011
N-N	O=[N+][O-] + C1CN(C2CC2)CC[N]1	2.119